Calculated conformers (gas phase, atoms numbered as in the SMILES, hydrogens last, from a machine-learned potential, ±0.4 kJ/mol)

C[C@]1(N)CC[C@@]1(N)Sc1nnn[nH]1

conformer	shape	energy above the lowest (kJ/mol)
1	C1-C2-N3-H17 -45°; C5-C6-N7-H23 68°; C5-C6-S8-C9 -178°; C6-S8-C9-N10 127°; hydrogen bond N13-H···N3 1.94 Å	0.0
2	C1-C2-N3-H17 -65°; C5-C6-N7-H23 -171°; C5-C6-S8-C9 169°; C6-S8-C9-N10 114°; hydrogen bond N13-H···N3 2.02 Å	5.9
3	C1-C2-N3-H17 -95°; C5-C6-N7-H23 -178°; C5-C6-S8-C9 -71°; C6-S8-C9-N10 -8°; hydrogen bond N7-H···N10 2.24 Å	11.5
4	C1-C2-N3-H17 59°; C5-C6-N7-H23 63°; C5-C6-S8-C9 -69°; C6-S8-C9-N10 -11°; hydrogen bond N7-H···N10 2.26 Å	12.2
5	C1-C2-N3-H17 40°; C5-C6-N7-H23 62°; C5-C6-S8-C9 166°; C6-S8-C9-N10 21°; hydrogen bond N7-H···N10 2.21 Å	13.9

CS(=O)(=O)c1cc(Cc2ccccc2)[nH]n1

conformer	shape	energy above the lowest (kJ/mol)
1	C1-S2-C5-C6 -127°; C6-C7-C8-C9 155°; C7-C8-C9-C10 -80°	0.0
2	C1-S2-C5-C6 -139°; C6-C7-C8-C9 169°; C7-C8-C9-C10 -81°	0.2
3	C1-S2-C5-C6 129°; C6-C7-C8-C9 151°; C7-C8-C9-C10 -76°	0.3
4	C1-S2-C5-C6 -134°; C6-C7-C8-C9 -156°; C7-C8-C9-C10 65°	0.5
5	C1-S2-C5-C6 -141°; C6-C7-C8-C9 -13°; C7-C8-C9-C10 -81°	5.3

C[C@H]1CO[C@@H](S(C)(=O)=O)C[C@H]1OC(F)(F)F

conformer	shape	energy above the lowest (kJ/mol)
1	O4-C5-S6-C7 -53°; C10-C11-O12-C13 -135°; C11-O12-C13-F14 -57°; C1 on C2 axial; S6 on C5 equatorial; O12 on C11 equatorial	0.0
2	O4-C5-S6-C7 -52°; C10-C11-O12-C13 -104°; C11-O12-C13-F14 57°; C1 on C2 axial; S6 on C5 equatorial; O12 on C11 equatorial	0.1
3	O4-C5-S6-C7 -51°; C10-C11-O12-C13 -67°; C11-O12-C13-F14 77°; C1 on C2 axial; S6 on C5 equatorial; O12 on C11 equatorial	3.5
4	O4-C5-S6-C7 52°; C10-C11-O12-C13 -134°; C11-O12-C13-F14 -177°; C1 on C2 axial; S6 on C5 equatorial; O12 on C11 equatorial	3.8
5	O4-C5-S6-C7 51°; C10-C11-O12-C13 -105°; C11-O12-C13-F14 178°; C1 on C2 axial; S6 on C5 equatorial; O12 on C11 equatorial	4.0

C[C@H]1CO[C@@H](S(C)(=O)=O)C[C@@H]1OC(F)(F)F

conformer	shape	energy above the lowest (kJ/mol)
1	O4-C5-S6-C7 -51°; C10-C11-O12-C13 103°; C11-O12-C13-F14 -178°; C1 on C2 equatorial; S6 on C5 axial; O12 on C11 equatorial	0.0
2	O4-C5-S6-C7 -53°; C10-C11-O12-C13 132°; C11-O12-C13-F14 178°; C1 on C2 axial; S6 on C5 equatorial; O12 on C11 axial	6.7
3	O4-C5-S6-C7 -53°; C10-C11-O12-C13 108°; C11-O12-C13-F14 63°; C1 on C2 axial; S6 on C5 equatorial; O12 on C11 axial	6.8
4	O4-C5-S6-C7 -53°; C10-C11-O12-C13 -44°; C11-O12-C13-F14 75°; C1 on C2 equatorial; S6 on C5 axial; O12 on C11 equatorial	14.0
5	O4-C5-S6-C7 -158°; C10-C11-O12-C13 102°; C11-O12-C13-F14 -57°; C1 on C2 equatorial; S6 on C5 axial; O12 on C11 equatorial	14.6

C=C[C@H](CN)OC(=O)CN

conformer	shape	energy above the lowest (kJ/mol)
1	C1-C2-C3-C4 -121°; C2-C3-C4-N5 -58°; C3-C4-N5-H17 176°; C2-C3-O6-C7 -151°; C3-O6-C7-O8 -1°	0.0
2	C1-C2-C3-C4 -3°; C2-C3-C4-N5 180°; C3-C4-N5-H17 56°; C2-C3-O6-C7 -81°; C3-O6-C7-O8 1°	0.2
3	C1-C2-C3-C4 114°; C2-C3-C4-N5 -62°; C3-C4-N5-H17 -63°; C2-C3-O6-C7 -154°; C3-O6-C7-O8 -2°	1.0
4	C1-C2-C3-C4 125°; C2-C3-C4-N5 70°; C3-C4-N5-H17 -165°; C2-C3-O6-C7 -155°; C3-O6-C7-O8 -1°	3.7
5	C1-C2-C3-C4 126°; C2-C3-C4-N5 69°; C3-C4-N5-H17 78°; C2-C3-O6-C7 -154°; C3-O6-C7-O8 0°	5.2

C[C@H]1CC[C@]2(C(F)F)CC[C@H]2C[C@@H]1O

conformer	shape	energy above the lowest (kJ/mol)
1	C4-C5-C6-F7 -63°; C12-C13-O14-H32 166°	0.0
2	C4-C5-C6-F7 177°; C12-C13-O14-H32 46°	1.7
3	C4-C5-C6-F7 -60°; C12-C13-O14-H32 53°	5.3
4	C4-C5-C6-F7 59°; C12-C13-O14-H32 51°	8.5
5	C4-C5-C6-F7 -61°; C12-C13-O14-H32 -179°	13.0